**Computed conformers (gas phase, atoms numbered as in the SMILES, hydrogens last, ±0.4 kJ/mol)**

CC(=O)[C@@H]1CNCCc2ccccc21:

conformer: shape; energy above the lowest (kJ/mol)
1: C1-C2-C4-C5 -52°; 0.0
2: C1-C2-C4-C5 -158°; 3.0
3: C1-C2-C4-C5 143°; 4.9

CC(=O)[C@@H]1CNCN[C@@H](C(=O)Nc2cnn[nH]2)C1:

conformer: shape | energy above the lowest (kJ/mol)
1: C1-C2-C4-C5 -63°; N8-C9-C10-O11 0°; C9-C10-N12-C13 178°; C10-N12-C13-C14 -179°; hydrogen bond N12-H···O3 2.05 Å; hydrogen bond N17-H···O11 2.10 Å | 0.0
2: C1-C2-C4-C5 -64°; N8-C9-C10-O11 24°; C9-C10-N12-C13 -173°; C10-N12-C13-C14 175°; hydrogen bond N12-H···O3 2.12 Å; hydrogen bond N17-H···O11 2.10 Å | 2.5
3: C1-C2-C4-C5 -158°; N8-C9-C10-O11 167°; C9-C10-N12-C13 -179°; C10-N12-C13-C14 -179°; hydrogen bond N12-H···N8 2.10 Å; hydrogen bond N17-H···O11 2.10 Å | 4.7
4: C1-C2-C4-C5 89°; N8-C9-C10-O11 -171°; C9-C10-N12-C13 180°; C10-N12-C13-C14 179°; hydrogen bond N12-H···N8 2.09 Å; hydrogen bond N17-H···O11 2.11 Å | 7.4